Reaction enthalpies from bond strengths, calculated (isolated molecules, 298.15 K, bond dissociation enthalpies in kcal/mol, ±0.5 kcal/mol)

C#CCC(N)C=O + Cl (hydrogen chloride) -> NCl + C#CCCC=O: ΔH 28.1 kcal/mol
  broken: N-C in C#CCC(N)C=O 78.5, Cl-H in Cl (hydrogen chloride) 103.0
  formed: N-Cl in NCl 61.3, C-H in C#CCCC=O 92.1